**Geometry, computed (gas phase, Å, at the energy minimum)**

30
C11H14N2O3
H 1.120 -1.521 2.436
H 2.403 0.411 4.261
C -1.514 0.782 -1.145
C -1.985 -0.355 -3.649
O -0.223 0.698 0.839
H 2.379 1.078 2.007
C -0.446 0.326 -1.919
H -0.939 2.468 0.072
H -4.062 0.010 -3.247
H 2.854 -2.805 -0.316
C 0.294 1.267 1.921
N 1.475 0.500 3.873
C -1.268 1.435 0.181
C 1.532 0.526 2.427
O 2.607 -0.228 -0.019
H -2.166 -0.796 -4.618
H -2.161 1.429 0.805
N 1.642 -0.822 1.937
O -0.116 2.277 2.436
C -2.813 0.661 -1.629
C -0.685 -0.243 -3.164
H 1.114 -2.564 -0.453
H 1.791 -3.208 1.052
H -3.644 1.003 -1.026
C 2.111 -1.089 0.687
H 0.565 0.404 -1.541
C 1.961 -2.517 0.231
H 1.078 1.372 4.199
H 0.146 -0.596 -3.758
C -3.050 0.099 -2.880
SMILES: CC(=O)N[C@H](N)C(=O)OCc1ccccc1

19
C6H10N2O
H 0.295 2.898 -1.408
H 2.000 0.003 0.708
H -0.731 -2.500 0.793
H 1.685 -1.734 0.837
C 1.300 -0.737 1.097
H -1.976 -1.230 0.706
C 0.038 2.056 -0.770
C -1.402 2.010 -0.539
C 0.566 0.777 -1.425
O 1.390 0.838 -2.303
C -0.981 -1.467 1.077
N -0.028 -0.504 0.555
H -1.018 -0.603 -1.267
N -2.547 1.948 -0.392
H 0.591 -1.352 -1.313
H -0.996 -1.405 2.163
H 0.535 2.172 0.194
C 0.006 -0.524 -0.894
H 1.273 -0.646 2.181
SMILES: CN(C)CC(=O)CC#N

24
C8H13NO2
H 2.646 2.920 -1.630
H 0.577 -0.998 1.703
C 0.011 -0.189 -0.207
H -0.426 1.425 1.148
N 1.279 0.424 -0.556
C 2.757 1.859 -1.845
H -1.335 -2.636 -0.023
C -0.952 0.838 0.391
H -1.267 1.523 -0.396
H 0.996 -2.021 0.326
H -0.418 -0.558 -1.141
O -1.945 -0.321 2.362
H 2.023 0.410 0.118
C 1.415 1.191 -1.669
H -3.190 -1.707 1.364
C 0.229 -1.362 0.734
H 3.526 1.445 -1.196
C -2.214 -1.237 1.300
H -0.957 -2.911 1.671
H 3.061 1.758 -2.883
C -1.073 -2.135 0.913
H -3.093 0.742 0.948
C -2.156 0.206 1.042
O 0.509 1.334 -2.473
SMILES: CC(=O)N[C@H]1CC[C@H]2O[C@H]2C1

24
C8H13NO2
H 0.826 3.011 0.973
H 1.329 -3.487 -1.222
O -0.006 -2.319 1.533
H -1.165 -0.372 0.646
C 0.093 2.240 1.207
N 0.263 -1.296 -0.464
H 2.226 -3.476 0.306
C -0.391 -0.069 -0.057
H -2.153 0.362 -1.295
H -0.659 0.273 -2.236
H -1.989 1.792 0.764
H 0.950 0.233 1.589
H 1.500 0.981 0.101
C 0.626 0.832 0.739
C -0.816 2.060 -1.010
C -1.093 0.610 -1.293
H 0.180 2.369 -1.310
C -1.149 2.352 0.365
C 1.232 -3.500 -0.138
H 0.726 -1.326 -1.354
C 0.440 -2.334 0.399
H 0.749 -4.421 0.174
H -0.110 2.266 2.276
O -1.608 3.220 -0.692
SMILES: CC(=O)N[C@H]1CC[C@H]2O[C@@H]2C1

29
C9H12N6O2
C 0.150 1.692 -2.262
H 2.505 -0.480 2.195
H 0.394 2.669 -2.657
C -1.011 -1.418 -3.596
O -1.698 -3.391 -4.269
N 0.294 1.542 -0.950
H -1.092 -1.119 -4.636
H 0.558 0.224 3.596
N -0.259 0.783 -3.141
C -0.559 -0.417 -2.623
H -1.318 -1.111 1.314
C 1.122 0.962 3.032
C 2.530 0.464 2.737
N -1.293 -2.599 -3.202
N -2.900 1.026 1.070
H 3.086 1.182 2.134
N 0.152 0.167 0.917
H 0.190 -1.791 1.225
O -0.928 1.900 2.218
H -1.890 -4.233 -3.850
H 0.847 2.053 1.172
C -0.015 0.341 -0.452
H -0.720 -1.675 -0.900
N -0.336 -0.989 1.544
C -0.454 -0.699 -1.269
H 3.078 0.306 3.663
C -1.966 1.459 1.612
H 1.155 1.880 3.618
C 0.377 1.275 1.762
SMILES: CC[C@H](OC#N)N(N)c1cc(/C=N/O)ncn1

26
C10H9N5OS
C 0.237 -1.240 0.991
C -1.786 0.241 0.958
C 3.607 -2.413 -0.128
C -0.583 1.640 -1.149
N 4.973 -1.680 -1.692
C -0.529 -0.073 0.416
H 0.401 -1.088 2.060
H -2.196 -0.337 1.775
N 3.830 -1.493 -1.118
H -4.576 1.677 0.109
C -1.821 2.012 -0.678
C -2.982 2.983 -0.812
H 1.715 -0.757 -0.431
C -2.413 1.313 0.368
N 1.498 -1.400 0.318
H -2.748 4.020 -0.581
C 2.338 -2.383 0.678
H -3.806 2.766 1.279
H -0.062 2.135 -1.958
H -3.524 2.936 -1.754
H -0.355 -2.154 0.899
N 0.047 0.590 -0.587
S 5.712 -2.981 -0.981
O 2.126 -3.187 1.566
N 4.548 -3.312 0.082
C -3.652 2.188 0.371
SMILES: O=C(NCc1cc2c(cn1)CC2)c1nnsn1